A distorted molecule, calculated forces (kJ/mol/Å, ±0.9) and positions (Å). Atoms in the order of the SMILES, hydrogens last

## OCC/C=N/O

Energy above the relaxed shape: 48.3 kJ/mol

13
forces, positions
O -62.5 115.4 17.7 -0.953 -1.574 -0.869
C -56.8 450.4 23.3 0.340 -1.079 -1.067
C 67.0 -17.6 -68.0 0.990 -0.541 0.229
C -50.0 34.3 151.2 0.305 0.685 0.760
N 131.5 -113.5 -46.4 -0.869 1.064 0.366
O 43.4 43.6 69.4 -1.323 2.172 1.032
H 72.5 -121.2 -33.3 -1.486 -0.774 -0.605
H 139.4 -260.2 -119.2 0.982 -1.765 -1.438
H -47.6 -165.2 128.8 0.400 -0.175 -1.840
H -20.8 90.0 -17.5 1.040 -1.394 0.953
H -128.5 -32.4 19.4 2.077 -0.261 0.012
H -46.8 -24.9 -99.1 0.777 1.196 1.647
H -40.7 1.1 -26.4 -2.160 2.364 0.626